Reaction enthalpies from bond strengths (calculated, gas phase, 298.15 K, bond dissociation enthalpies in kJ/mol, ±2 kJ/mol):

C=C(O)C=COC(C)=O + BrBr → CC(=O)OC=CBr + C=C(O)Br
Broken: C-C in C=C(O)C=COC(C)=O 494.5, Br-Br in BrBr 192.5
Formed: C-Br in CC(=O)OC=CBr 341.4, C-Br in C=C(O)Br 327.8
ΔH = 687.0 - 669.2 = 17.8 kJ/mol

CCCCOC(C)=O + ClCl → CC(=O)OCCCCCl + Cl
Broken: C-H in CCCCOC(C)=O 424.6, Cl-Cl in ClCl 242.0
Formed: C-Cl in CC(=O)OCCCCCl 356.5, H-Cl in Cl 431.1
ΔH = 666.6 - 787.6 = -121.0 kJ/mol

COC1CCOCN1 + OO → OCOC1CCOCN1 + O
Broken: C-H in COC1CCOCN1 405.6, O-O in OO 209.5
Formed: C-O in OCOC1CCOCN1 402.1, H-O in O 496.4
ΔH = 615.1 - 898.5 = -283.4 kJ/mol